Calculated isomers of C9H12N2O (isolated molecules, 298.15 K, machine-learned potential, ±0.02 eV)

isomer: ΔH relative to the lowest isomer listed (eV)
- CC#CCN(C)C(=O)CCC#N: 2.536
- NC[C@@H]1N[C@H]1Oc1ccccc1: 2.340
- C=CCc1cc(CC(C)=O)[nH]n1: 1.827
- CC(=O)c1ccc(C(C)C)nn1: 1.663
- CO/C(C)=N/Cc1ccncc1: 1.534
- CC(=O)c1ncc(C(C)C)cn1: 0.997
- NCc1ccc(O)c2c1CCN2: 0.983
- CCc1ccncc1NC(C)=O: 0.457
- CNc1cccc(NC(C)=O)c1: 0.445
- CCc1cncc(NC(C)=O)c1: 0.392
- CC(C)c1cc(C(N)=O)ccn1: 0.160
- CC(C)c1ccc(C(N)=O)nc1: 0.000